**Computed conformers (isolated molecules, atoms numbered as in the SMILES, hydrogens last, machine-learned potential, ±0.004 eV)**

C#C/C=C/C(=O)CC#N:

conformer,shape,energy above the lowest (eV)
1,C3-C4-C5-O6 0°; C4-C5-C7-C8 -39°,0.000
2,C3-C4-C5-O6 -177°; C4-C5-C7-C8 62°,0.023
3,C3-C4-C5-O6 0°; C4-C5-C7-C8 -180°,0.035
4,C3-C4-C5-O6 -180°; C4-C5-C7-C8 -180°,0.057

C#C/C=C/C(=O)CC(=O)O:

conformer,shape,energy above the lowest (eV)
1,C3-C4-C5-O6 0°; C4-C5-C7-C8 -180°; C5-C7-C8-O9 180°; C7-C8-O10-H16 0°; hydrogen bond O10-H···O6 1.73 Å,0.000
2,C3-C4-C5-O6 -180°; C4-C5-C7-C8 -180°; C5-C7-C8-O9 180°; C7-C8-O10-H16 0°; hydrogen bond O10-H···O6 1.71 Å,0.014
3,C3-C4-C5-O6 176°; C4-C5-C7-C8 -65°; C5-C7-C8-O9 115°; C7-C8-O10-H16 179°,0.019
4,C3-C4-C5-O6 3°; C4-C5-C7-C8 -65°; C5-C7-C8-O9 8°; C7-C8-O10-H16 180°,0.028
5,C3-C4-C5-O6 -179°; C4-C5-C7-C8 -179°; C5-C7-C8-O9 97°; C7-C8-O10-H16 176°,0.040

C#C/C=C\C(=O)CC(=O)O:

conformer,shape,energy above the lowest (eV)
1,C3-C4-C5-O6 -175°; C4-C5-C7-C8 70°; C5-C7-C8-O9 8°; C7-C8-O10-H16 -178°,0.000
2,C3-C4-C5-O6 180°; C4-C5-C7-C8 -179°; C5-C7-C8-O9 -180°; C7-C8-O10-H16 -1°; hydrogen bond O10-H···O6 1.71 Å,0.000
3,C3-C4-C5-O6 -178°; C4-C5-C7-C8 -76°; C5-C7-C8-O9 172°; C7-C8-O10-H16 -179°,0.019
4,C3-C4-C5-O6 180°; C4-C5-C7-C8 -179°; C5-C7-C8-O9 -98°; C7-C8-O10-H16 -177°,0.026

C#C/C=C/C(=O)CC(C)C:

conformer,shape,energy above the lowest (eV)
1,C3-C4-C5-O6 -2°; C4-C5-C7-C8 -172°; C5-C7-C8-C9 -167°,0.000
2,C3-C4-C5-O6 -178°; C4-C5-C7-C8 172°; C5-C7-C8-C9 -70°,0.014
3,C3-C4-C5-O6 3°; C4-C5-C7-C8 70°; C5-C7-C8-C9 63°,0.018
4,C3-C4-C5-O6 -179°; C4-C5-C7-C8 81°; C5-C7-C8-C9 -173°,0.034
5,C3-C4-C5-O6 176°; C4-C5-C7-C8 112°; C5-C7-C8-C9 -65°,0.044

C#C/C=C\C(=O)CC(C)C:

conformer,shape,energy above the lowest (eV)
1,C3-C4-C5-O6 -173°; C4-C5-C7-C8 171°; C5-C7-C8-C9 -70°,0.000
2,C3-C4-C5-O6 -175°; C4-C5-C7-C8 77°; C5-C7-C8-C9 -173°,0.001
3,C3-C4-C5-O6 180°; C4-C5-C7-C8 -180°; C5-C7-C8-C9 -64°,0.068
4,C3-C4-C5-O6 12°; C4-C5-C7-C8 69°; C5-C7-C8-C9 62°,0.076

C#C/C=C/C(=O)CC1CC1:

conformer,shape,energy above the lowest (eV)
1,C3-C4-C5-O6 1°; C4-C5-C7-C8 175°; C5-C7-C8-C9 -158°,0.000
2,C3-C4-C5-O6 -2°; C4-C5-C7-C8 -69°; C5-C7-C8-C9 -146°,0.011
3,C3-C4-C5-O6 -1°; C4-C5-C7-C8 -60°; C5-C7-C8-C9 93°,0.014
4,C3-C4-C5-O6 179°; C4-C5-C7-C8 -177°; C5-C7-C8-C9 88°,0.015